**Bond dissociation enthalpies, computed (isolated molecules, 298.15 K, some bonds left out, machine-learned potential, ±2 kJ/mol)**

C=NOC(=O)CN

bond	radicals formed	bond dissociation enthalpy (kJ/mol)
C-O	C=N[O] + NC[C]=O	298.9
C-C	C=NO[C]=O + [CH2]N	354.0
C-N	[CH2]C(=O)ON=C + [NH2]	345.8
C-H	[CH]=NOC(=O)CN + [H]	438.6
C-H	C=NOC(=O)[CH]N + [H]	334.5
N-H	C=NOC(=O)C[NH] + [H]	421.7

C=NOC(=O)CNC(C)=O

bond	radicals formed	bond dissociation enthalpy (kJ/mol)
N-O	C=[N] + CC(=O)NCC([O])=O	217.2
C-O	C=N[O] + CC(=O)NC[C]=O	308.2
C-C	C=NO[C]=O + [CH2]NC(C)=O	357.2
C-N	[CH2]C(=O)ON=C + CC([NH])=O	386.8
C-N	C=NOC(=O)C[NH] + C[C]=O	406.0
C-C	C=NOC(=O)CN[C]=O + [CH3]	373.1
C-H	[CH]=NOC(=O)CNC(C)=O + [H]	441.3
C-H	C=NOC(=O)[CH]NC(C)=O + [H]	351.3
N-H	C=NOC(=O)C[N]C(C)=O + [H]	456.0
C-H	[CH2]C(=O)NCC(=O)ON=C + [H]	412.2